# Computed enthalpies of isomers (gas phase, 298.15 K)

## C16H23N3O4 (±4 kJ/mol)

isomer,ΔH relative to the lowest isomer listed (kJ/mol)
C=C[C@@H]1CC[C@@](C(=O)OC)([C@@H](OCC)Oc2ccncn2)NC1,0
Cc1cc(C)c(C(=O)O)c(NCN2CC[C@@H](C)[C@H]([N+](=O)[O-])C2)c1,89
O=[N+]([O-])c1cnc(O[C@@]23CCNC[C@@H]2CCC[C@H]2CCC[C@@H]23)o1,257
CCO/C(=C/c1cccc(OCC)c1)O/N=C/[C@@H]1NOC[C@H]1N,386

## C7H15NO2 (±1.9 kJ/mol)

isomer,ΔH relative to the lowest isomer listed (kJ/mol)
CC[C@@H](CN)CC(=O)OC,0
CCC(=O)N(C)CCOC,52
C[C@@H](N)OC1CCOCC1,63
CC(=O)C[C@@H](CO)N(C)C,82
CN(C)CC(=O)CCCO,84
CO[C@@](O)(CN)C1CCC1,112
COC[C@@](N)(O)C1CCC1,126
COC[C@@H](C=O)CN(C)C,158

## C15H22N2O2S2 (±1.3 kJ/mol)

isomer,ΔH relative to the lowest isomer listed (kJ/mol)
O=S(=O)(CC[C@@H]1CCc2ncccc21)[C@@H]1CCCSNC1,0
O=S(=O)(CC[C@@H]1CCc2ncccc21)[C@H]1CCCSNC1,0

## C16H22N2O (±1.2 kJ/mol)

isomer,ΔH relative to the lowest isomer listed (kJ/mol)
Cc1ccc([C@@H](O)/C=C/[C@]23CCN[C@H]2[C@@H](N)C3)cc1,0
Cc1ccc([C@@H](O)/C=C/[C@]23CCN[C@H]2[C@H](N)C3)cc1,3
Cc1ccc([C@@H](O)/C=C/[C@]23CCN[C@@H]2[C@@H](N)C3)cc1,112
Cc1ccc([C@@H](O)/C=C/[C@@]23CCN[C@H]2[C@H](N)C3)cc1,114

## C12H10O3S (±3 kJ/mol)

isomer,ΔH relative to the lowest isomer listed (kJ/mol)
CS(=O)(=O)c1cccc2cc(C=O)ccc12,0
O=C1OC[C@@H](c2cccs2)[C@@H]1c1ccco1,35
O=C(/C=C/c1cccs1)OCc1ccco1,78
O=C(Cc1ccco1)C(=O)Cc1cccs1,90
O=C(/C=C/[C@@H](O)c1cccs1)c1ccco1,131

## C4H10F3NOSi (±1.9 kJ/mol)

isomer,ΔH relative to the lowest isomer listed (kJ/mol)
CN(C)[SiH2]COC(F)(F)F,0
NC[C@@H](C[SiH3])OC(F)(F)F,24
NC[C@@H]([SiH3])COC(F)(F)F,38